Isomers of C4H8Si, computed (gas phase, 298.15 K, from a machine-learned potential, ±0.15 kcal/mol)

isomer: ΔH relative to the lowest isomer listed (kcal/mol)
- C=C/C=C\[SiH3]: 1.7
- C=C/C=C/[SiH3]: 0.0